# Bonds broken and formed (calculated, gas phase, 298.15 K, bond dissociation enthalpies in kJ/mol, from a machine-learned potential, ±1.9 kJ/mol)

CC=NCC(=O)O + F (hydrogen fluoride) → CC=NF + CC(=O)O (acetic acid)
Broken: N-C in CC=NCC(=O)O 293.6, F-H in F (hydrogen fluoride) 570.3
Formed: N-F in CC=NF 284.6, C-H in CC(=O)O (acetic acid) 412.6
ΔH = 863.9 - 697.2 = 166.7 kJ/mol